Calculated reaction energies (gas phase, 298.15 K, from a machine-learned potential, ±0.03 eV)

reaction	type	reaction enthalpy (eV)	Gibbs energy of reaction (eV)
FCCc1cccc(-c2ccccc2)c1 + chlorine, ClCl → FCC(Cl)c1cccc(-c2ccccc2)c1 + hydrogen chloride, Cl	chlorination of a saturated carbon	-1.225	-1.182
FCCc1cccc(Cl)c1 + methane, C → CCF + Cc1cccc(Cl)c1	exchange of groups with methane	0.085	-0.023
FCc1cccc([SiH3])c1 + chlorine, ClCl → FCc1cc([SiH3])ccc1Cl + hydrogen chloride, Cl	chlorination of the aromatic ring	-1.303	-1.271